Computed deprotonation enthalpies of CC(CC=O)S(C)(=O)=O (gas phase, 298.15 K, from a machine-learned potential, ±0.5 kcal/mol)

ion formed,atom,deprotonation enthalpy (kcal/mol)
CC([CH-]C=O)S(C)(=O)=O,C,342.5
C[C-](CC=O)S(C)(=O)=O,C,360.9
[CH2-]S(=O)(=O)C(C)CC=O,C,361.1